# Molecules in contact, calculated (gas phase, best geometry found, against the relaxed molecules far apart, ±0.1 kcal/mol)

| pair | binding energy (kcal/mol) | closest contact |
| --- | --- | --- |
| CN(C)C with CC(C)(C)C | 3.1 | H···H 2.64 Å |
| C#CC[C@@H]1CS1 with CO | 5.7 | S···H 2.43 Å |
| NCC=O with N#Cc1ccccc1 | 6.4 | O···H 2.30 Å |